Calculated conformers (isolated molecules, atoms numbered as in the SMILES, hydrogens last, ±0.4 kJ/mol)

O[C@H](COc1ccccc1)[C@H](O)C1CCC1:

| conformer | shape | relative energy (kJ/mol) |
| --- | --- | --- |
| 1 | H17-O1-C2-C3 92°; O1-C2-C3-O4 -72°; C2-C3-O4-C5 177°; C3-O4-C5-C6 -179°; O1-C2-C11-O12 47°; hydrogen bond O1-H···O12 2.14 Å | 0.0 |
| 2 | H17-O1-C2-C3 47°; O1-C2-C3-O4 -60°; C2-C3-O4-C5 175°; C3-O4-C5-C6 4°; O1-C2-C11-O12 -52°; hydrogen bond O12-H···O1 2.16 Å | 1.4 |
| 3 | H17-O1-C2-C3 -44°; O1-C2-C3-O4 57°; C2-C3-O4-C5 -176°; C3-O4-C5-C6 -2°; O1-C2-C11-O12 56°; hydrogen bond O12-H···O1 2.22 Å | 1.5 |
| 4 | H17-O1-C2-C3 -53°; O1-C2-C3-O4 58°; C2-C3-O4-C5 84°; C3-O4-C5-C6 178°; O1-C2-C11-O12 -52°; hydrogen bond O12-H···O1 2.12 Å | 4.6 |
| 5 | H17-O1-C2-C3 -52°; O1-C2-C3-O4 63°; C2-C3-O4-C5 -175°; C3-O4-C5-C6 -5°; O1-C2-C11-O12 -174° | 10.2 |

O[C@@H](C1CCC1)[C@H](O)COc1ccccc1:

| conformer | shape | relative energy (kJ/mol) |
| --- | --- | --- |
| 1 | H17-O1-C2-C3 -66°; O1-C2-C3-C4 -170°; O1-C2-C7-O8 48°; C2-C7-O8-H27 -34°; C2-C7-C9-O10 51°; hydrogen bond O8-H···O1 2.14 Å | 0.0 |
| 2 | H17-O1-C2-C3 -64°; O1-C2-C3-C4 -172°; O1-C2-C7-O8 49°; C2-C7-O8-H27 -32°; C2-C7-C9-O10 49°; hydrogen bond O8-H···O1 2.12 Å | 4.7 |
| 3 | H17-O1-C2-C3 46°; O1-C2-C3-C4 -166°; O1-C2-C7-O8 177°; C2-C7-O8-H27 -168°; C2-C7-C9-O10 176° | 6.0 |
| 4 | H17-O1-C2-C3 -36°; O1-C2-C3-C4 -67°; O1-C2-C7-O8 55°; C2-C7-O8-H27 -41°; C2-C7-C9-O10 -72°; hydrogen bond O8-H···O1 2.21 Å | 9.9 |
| 5 | H17-O1-C2-C3 -42°; O1-C2-C3-C4 -68°; O1-C2-C7-O8 61°; C2-C7-O8-H27 -44°; C2-C7-C9-O10 -59° | 10.0 |

O[C@H](CS)[C@H](O)OC(F)(F)F:

| conformer | shape | relative energy (kJ/mol) |
| --- | --- | --- |
| 1 | H12-O1-C2-C3 -43°; O1-C2-C3-S4 54°; C2-C3-S4-H16 66°; O1-C2-C5-O6 47°; C2-C5-O6-H18 -42°; hydrogen bond O6-H···O1 2.09 Å | 0.0 |
| 2 | H12-O1-C2-C3 40°; O1-C2-C3-S4 -42°; C2-C3-S4-H16 -72°; O1-C2-C5-O6 -174°; C2-C5-O6-H18 169° | 3.2 |
| 3 | H12-O1-C2-C3 -58°; O1-C2-C3-S4 56°; C2-C3-S4-H16 -92°; O1-C2-C5-O6 48°; C2-C5-O6-H18 -44°; hydrogen bond O6-H···O1 2.11 Å | 4.2 |
| 4 | H12-O1-C2-C3 166°; O1-C2-C3-S4 -64°; C2-C3-S4-H16 60°; O1-C2-C5-O6 -55°; C2-C5-O6-H18 -66°; hydrogen bond O1-H···O6 2.27 Å | 6.0 |
| 5 | H12-O1-C2-C3 175°; O1-C2-C3-S4 148°; C2-C3-S4-H16 63°; O1-C2-C5-O6 -60°; C2-C5-O6-H18 168° | 10.6 |

O[C@H](C[SiH3])[C@H](O)c1ccco1:

| conformer | shape | relative energy (kJ/mol) |
| --- | --- | --- |
| 1 | H12-O1-C2-C3 168°; O1-C2-C3-Si4 50°; O1-C2-C5-O6 -53°; C2-C5-O6-H20 -84°; C2-C5-C7-C8 -115°; hydrogen bond O1-H···O6 2.20 Å | 0.0 |
| 2 | H12-O1-C2-C3 169°; O1-C2-C3-Si4 -48°; O1-C2-C5-O6 -55°; C2-C5-O6-H20 -81°; C2-C5-C7-C8 -120°; hydrogen bond O1-H···O6 2.22 Å | 2.5 |
| 3 | H12-O1-C2-C3 167°; O1-C2-C3-Si4 155°; O1-C2-C5-O6 -54°; C2-C5-O6-H20 -82°; C2-C5-C7-C8 -127°; hydrogen bond O1-H···O6 2.18 Å | 3.5 |
| 4 | H12-O1-C2-C3 -174°; O1-C2-C3-Si4 173°; O1-C2-C5-O6 56°; C2-C5-O6-H20 -40°; C2-C5-C7-C8 118°; hydrogen bond O6-H···O1 2.23 Å | 3.7 |
| 5 | H12-O1-C2-C3 -171°; O1-C2-C3-Si4 -67°; O1-C2-C5-O6 49°; C2-C5-O6-H20 -43°; C2-C5-C7-C8 -128°; hydrogen bond O6-H···O1 2.16 Å | 5.0 |

O[C@H](Cc1ccc(C(F)(F)F)cc1)[C@H](O)C(F)F:

| conformer | shape | relative energy (kJ/mol) |
| --- | --- | --- |
| 1 | H19-O1-C2-C3 -170°; O1-C2-C3-C4 176°; C2-C3-C4-C5 -76°; C6-C7-C8-F9 -88°; O1-C2-C14-O15 46°; hydrogen bond O15-H···O1 2.14 Å | 0.0 |
| 2 | H19-O1-C2-C3 70°; O1-C2-C3-C4 174°; C2-C3-C4-C5 -74°; C6-C7-C8-F9 -38°; O1-C2-C14-O15 58° | 0.0 |
| 3 | H19-O1-C2-C3 -54°; O1-C2-C3-C4 59°; C2-C3-C4-C5 -94°; C6-C7-C8-F9 -58°; O1-C2-C14-O15 54°; hydrogen bond O15-H···O1 2.17 Å | 4.1 |
| 4 | H19-O1-C2-C3 167°; O1-C2-C3-C4 -65°; C2-C3-C4-C5 74°; C6-C7-C8-F9 -30°; O1-C2-C14-O15 -49°; hydrogen bond O1-H···O15 2.08 Å | 6.7 |
| 5 | H19-O1-C2-C3 -53°; O1-C2-C3-C4 179°; C2-C3-C4-C5 -81°; C6-C7-C8-F9 -92°; O1-C2-C14-O15 59°; hydrogen bond O15-H···O1 2.24 Å | 7.4 |

O[C@@H](C(F)F)[C@H](O)Cc1ccc(C(F)(F)F)cc1:

| conformer | shape | relative energy (kJ/mol) |
| --- | --- | --- |
| 1 | H19-O1-C2-C3 48°; O1-C2-C3-F4 -55°; O1-C2-C6-O7 -179°; C2-C6-O7-H23 179°; C2-C6-C8-C9 -180° | 0.0 |
| 2 | H19-O1-C2-C3 -174°; O1-C2-C3-F4 -73°; O1-C2-C6-O7 57°; C2-C6-O7-H23 -176°; C2-C6-C8-C9 175° | 3.0 |
| 3 | H19-O1-C2-C3 -92°; O1-C2-C3-F4 79°; O1-C2-C6-O7 -50°; C2-C6-O7-H23 -69°; C2-C6-C8-C9 -66°; hydrogen bond O1-H···O7 2.15 Å | 3.9 |
| 4 | H19-O1-C2-C3 49°; O1-C2-C3-F4 -54°; O1-C2-C6-O7 179°; C2-C6-O7-H23 163°; C2-C6-C8-C9 55° | 4.6 |
| 5 | H19-O1-C2-C3 65°; O1-C2-C3-F4 -62°; O1-C2-C6-O7 72°; C2-C6-O7-H23 -58°; C2-C6-C8-C9 -65° | 5.2 |